Calculated isomers (gas phase, 298.15 K)

**C13H19NO (±1 kJ/mol)**

{"isomer": "CCC/C(=N/CCc1ccccc1)OC", "relative_enthalpy_kj_per_mol": 24}
{"isomer": "CCC/C(=N\\CCc1ccccc1)OC", "relative_enthalpy_kj_per_mol": 0}

**C11H18F2O (±1 kJ/mol)**

{"isomer": "FC(F)[C@H]1CC[C@@H]2CCOC[C@H]2CC1", "relative_enthalpy_kj_per_mol": 0}
{"isomer": "FC(F)[C@H]1CC[C@H]2CCOC[C@H]2CC1", "relative_enthalpy_kj_per_mol": 14}
{"isomer": "FC(F)[C@H]1CC[C@H]2CCOC[C@@H]2CC1", "relative_enthalpy_kj_per_mol": 1}
{"isomer": "FC(F)[C@H]1CC[C@@H]2CCOC[C@@H]2CC1", "relative_enthalpy_kj_per_mol": 5}

**C11H7F3N4O (±1.2 kJ/mol)**

{"isomer": "FC(F)(F)Oc1cnnc(/C=N/c2cccnc2)c1", "relative_enthalpy_kj_per_mol": 0}
{"isomer": "FC(F)(F)Oc1cnnc(/C=N\\c2cccnc2)c1", "relative_enthalpy_kj_per_mol": 22}

**C17H22N2 (±1.2 kJ/mol)**

{"isomer": "C(#C[C@]12CCCC[C@@H]1CCNCC2)c1ccccn1", "relative_enthalpy_kj_per_mol": 0}
{"isomer": "C(#C[C@]12CCCC[C@H]1CCNCC2)c1ccccn1", "relative_enthalpy_kj_per_mol": 4}

**C7H14OSSi (±1.9 kJ/mol)**

{"isomer": "O=C(C[SiH3])SCC1CCC1", "relative_enthalpy_kj_per_mol": 112}
{"isomer": "C[Si](C)(C)/C=C/C(=O)CS", "relative_enthalpy_kj_per_mol": 0}
{"isomer": "[SiH3]CC(=S)OCC1CCC1", "relative_enthalpy_kj_per_mol": 168}
{"isomer": "C[S@](=O)C=C=C[Si](C)(C)C", "relative_enthalpy_kj_per_mol": 154}
{"isomer": "C[Si](C)(C)[C@H](C=O)/C=C\\S", "relative_enthalpy_kj_per_mol": 4}

**C6H5F3O3 (±0.9 kJ/mol)**

{"isomer": "O=C[C@H](/C=C/C(F)(F)F)C(=O)O", "relative_enthalpy_kj_per_mol": 0}
{"isomer": "O=C[C@H](/C=C\\C(F)(F)F)C(=O)O", "relative_enthalpy_kj_per_mol": 6}

**C9H14F3NO (±3 kJ/mol)**

{"isomer": "CC(C)N1CC[C@H](C(F)(F)F)CC1=O", "relative_enthalpy_kj_per_mol": 0}
{"isomer": "CC(C)(C)[C@H]1CC(=O)N(C(F)(F)F)C1", "relative_enthalpy_kj_per_mol": 12}
{"isomer": "CC(C)[C@H]1CCN(C(F)(F)F)C(=O)C1", "relative_enthalpy_kj_per_mol": 26}

**C13H18N8O (±4 kJ/mol)**

{"isomer": "CCn1ncnc1C(=O)N(CN)c1cnc2c(n1)CCNC2", "relative_enthalpy_kj_per_mol": 0}
{"isomer": "CC#Cc1cc([C@H](NN)N(C)c2nnnn2C)ncc1OC", "relative_enthalpy_kj_per_mol": 432}